## Conformers (calculated, gas phase, atoms numbered as in the SMILES, hydrogens last, machine-learned potential, ±0.1 kcal/mol)

### C[Si](C)(CNO)[C@@H]1C[C@@H](O)[C@@H](NO)c2sccc21

| conformer | shape | energy above the lowest (kcal/mol) |
| --- | --- | --- |
| 1 | C1-Si2-C4-N5 -179°; Si2-C4-N5-O6 -174°; C4-N5-O6-H28 -125°; C1-Si2-C7-C8 70°; C8-C9-O10-H33 57° | 0.00 |
| 2 | C1-Si2-C4-N5 174°; Si2-C4-N5-O6 -83°; C4-N5-O6-H28 116°; C1-Si2-C7-C8 -58°; C8-C9-O10-H33 155°; hydrogen bond O10-H···O13 1.89 Å | 0.25 |
| 3 | C1-Si2-C4-N5 31°; Si2-C4-N5-O6 -170°; C4-N5-O6-H28 -125°; C1-Si2-C7-C8 80°; C8-C9-O10-H33 149° | 0.57 |
| 4 | C1-Si2-C4-N5 -53°; Si2-C4-N5-O6 -175°; C4-N5-O6-H28 -126°; C1-Si2-C7-C8 -168°; C8-C9-O10-H33 151° | 1.31 |
| 5 | C1-Si2-C4-N5 172°; Si2-C4-N5-O6 -84°; C4-N5-O6-H28 129°; C1-Si2-C7-C8 76°; C8-C9-O10-H33 148° | 1.53 |

### C[Si](C)(CNO)[C@@H]1C[C@@H](O)[C@H](NO)c2sccc21

| conformer | shape | energy above the lowest (kcal/mol) |
| --- | --- | --- |
| 1 | C1-Si2-C4-N5 152°; Si2-C4-N5-O6 61°; C4-N5-O6-H28 -122°; C1-Si2-C7-C8 -63°; C8-C9-O10-H33 179° | 0.00 |
| 2 | C1-Si2-C4-N5 -156°; Si2-C4-N5-O6 -90°; C4-N5-O6-H28 109°; C1-Si2-C7-C8 -50°; C8-C9-O10-H33 69°; hydrogen bond O13-H···O6 1.94 Å | 0.07 |
| 3 | C1-Si2-C4-N5 -64°; Si2-C4-N5-O6 -174°; C4-N5-O6-H28 -126°; C1-Si2-C7-C8 -169°; C8-C9-O10-H33 -72° | 0.79 |
| 4 | C1-Si2-C4-N5 -48°; Si2-C4-N5-O6 177°; C4-N5-O6-H28 126°; C1-Si2-C7-C8 -45°; C8-C9-O10-H33 69° | 2.29 |
| 5 | C1-Si2-C4-N5 -176°; Si2-C4-N5-O6 -77°; C4-N5-O6-H28 134°; C1-Si2-C7-C8 73°; C8-C9-O10-H33 68° | 2.88 |

### C[Si](C)(CNO)[C@@H]1C[C@H](O)[C@H](NO)c2sccc21

| conformer | shape | energy above the lowest (kcal/mol) |
| --- | --- | --- |
| 1 | C1-Si2-C4-N5 170°; Si2-C4-N5-O6 140°; C4-N5-O6-H28 -109°; C1-Si2-C7-C8 -164°; C8-C9-O10-H33 49° | 0.00 |
| 2 | C1-Si2-C4-N5 -176°; Si2-C4-N5-O6 -50°; C4-N5-O6-H28 -127°; C1-Si2-C7-C8 -166°; C8-C9-O10-H33 49° | 0.31 |
| 3 | C1-Si2-C4-N5 70°; Si2-C4-N5-O6 178°; C4-N5-O6-H28 124°; C1-Si2-C7-C8 68°; C8-C9-O10-H33 -85°; hydrogen bond O10-H···O13 1.91 Å | 2.46 |
| 4 | C1-Si2-C4-N5 63°; Si2-C4-N5-O6 177°; C4-N5-O6-H28 124°; C1-Si2-C7-C8 -164°; C8-C9-O10-H33 51° | 2.77 |
| 5 | C1-Si2-C4-N5 -40°; Si2-C4-N5-O6 172°; C4-N5-O6-H28 125°; C1-Si2-C7-C8 74°; C8-C9-O10-H33 -48° | 2.86 |

### NS(=O)(=O)[C@@H]1C[C@@]2(F)CCCC[C@H]2N1

| conformer | shape | energy above the lowest (kcal/mol) |
| --- | --- | --- |
| 1 | H15-N1-S2-O3 170°; N1-S2-C5-C6 65°; C6 on C7 axial; F8 on C7 equatorial; N14 on C13 equatorial | 0.00 |
| 2 | H15-N1-S2-O3 -148°; N1-S2-C5-C6 66°; C6 on C7 equatorial; F8 on C7 axial; N14 on C13 axial | 2.01 |
| 3 | H15-N1-S2-O3 -26°; N1-S2-C5-C6 55°; C6 on C7 axial; F8 on C7 equatorial; N14 on C13 equatorial | 2.48 |
| 4 | H15-N1-S2-O3 -44°; N1-S2-C5-C6 -175°; C6 on C7 axial; F8 on C7 equatorial; N14 on C13 equatorial | 2.78 |
| 5 | H15-N1-S2-O3 -131°; N1-S2-C5-C6 -60°; C6 on C7 equatorial; F8 on C7 axial; N14 on C13 axial | 3.54 |

### NS(=O)(=O)[C@@H]1C[C@]2(F)CCCC[C@H]2N1

| conformer | shape | energy above the lowest (kcal/mol) |
| --- | --- | --- |
| 1 | H15-N1-S2-O3 22°; N1-S2-C5-C6 179°; C6 on C7 equatorial; F8 on C7 axial; N14 on C13 equatorial | 0.00 |
| 2 | H15-N1-S2-O3 -25°; N1-S2-C5-C6 69°; C6 on C7 equatorial; F8 on C7 axial; N14 on C13 equatorial | 0.97 |
| 3 | H15-N1-S2-O3 -141°; N1-S2-C5-C6 174°; C6 on C7 equatorial; F8 on C7 axial; N14 on C13 equatorial | 1.94 |
| 4 | H15-N1-S2-O3 2°; N1-S2-C5-C6 -69°; C6 on C7 equatorial; F8 on C7 axial; N14 on C13 equatorial | 2.13 |
| 5 | H15-N1-S2-O3 155°; N1-S2-C5-C6 179° | 5.29 |

### N#C[C@@H](CBr)c1ccc(C(F)(F)F)cc1

| conformer | shape | energy above the lowest (kcal/mol) |
| --- | --- | --- |
| 1 | C2-C3-C4-Br5 -172°; C2-C3-C6-C7 -44°; C8-C9-C10-F11 82° | 0.00 |
| 2 | C2-C3-C4-Br5 -64°; C2-C3-C6-C7 151°; C8-C9-C10-F11 -43° | 0.16 |